**Bond strengths of CN(CS)C(=O)CCc1ccccc1 (calculated, gas phase, 298.15 K, from a machine-learned potential, ±0.6 kcal/mol)**

bond	radicals formed	bond dissociation enthalpy (kcal/mol)
C-S	[CH2]N(C)C(=O)CCc1ccccc1 + sulfanyl radical ([SH])	68.9
C-C	[CH2]C(=O)N(C)CS + benzyl radical ([CH2]c1ccccc1)	75.1
C-N	C[N]C(=O)CCc1ccccc1 + [CH2]S	84.5
C-C	CN([C]=O)CS + [CH2]Cc1ccccc1	88.0
C-N	methyl radical ([CH3]) + O=C(CCc1ccccc1)[N]CS	88.3
C-H	CN(CS)C(=O)C[CH]c1ccccc1 + hydrogen atom ([H])	88.4
S-H	CN(C[S])C(=O)CCc1ccccc1 + hydrogen atom ([H])	88.5
C-N	C[N]CS + O=[C]CCc1ccccc1	92.2
C-H	CN([CH]S)C(=O)CCc1ccccc1 + hydrogen atom ([H])	92.7
C-H	[CH2]N(CS)C(=O)CCc1ccccc1 + hydrogen atom ([H])	93.6
C-H	CN(CS)C(=O)[CH]Cc1ccccc1 + hydrogen atom ([H])	94.6
C-C	[CH2]CC(=O)N(C)CS + phenyl radical ([c]1ccccc1)	103.5
C-H	CN(CS)C(=O)CCc1[c]cccc1 + hydrogen atom ([H])	112.4
C-H	CN(CS)C(=O)CCc1c[c]ccc1 + hydrogen atom ([H])	112.6
C-H	CN(CS)C(=O)CCc1cc[c]cc1 + hydrogen atom ([H])	113.0